Electron affinities of radicals (computed, gas phase, 298.15 K, machine-learned potential, ±2 kJ/mol)

radical	anion	electron affinity (kJ/mol)
COOC1CCC[C](C(N)=O)C1	COOC1CCC[C-](C(N)=O)C1	148
COOC1CCCC(C([NH])=O)C1	COOC1CCCC(C([NH-])=O)C1	296
[NH]Cc1coc(CO)n1	[NH-]Cc1coc(CO)n1	102
NCc1coc(C[O])n1	NCc1coc(C[O-])n1	225
COC[N]COC	COC[N-]COC	153
N#COCC(OC(F)(F)F)C1CCC[N]CC1	N#COCC(OC(F)(F)F)C1CCC[N-]CC1	128
[CH2]C(=O)Nc1cccc(C(=O)CC(N)=O)c1	[CH2-]C(=O)Nc1cccc(C(=O)CC(N)=O)c1	215
CC(=O)[N]c1cccc(C(=O)CC(N)=O)c1	CC(=O)[N-]c1cccc(C(=O)CC(N)=O)c1	327
CC(=O)Nc1cccc(C(=O)[CH]C(N)=O)c1	CC(=O)Nc1cccc(C(=O)[CH-]C(N)=O)c1	299
CC(=O)Nc1cccc(C(=O)CC([NH])=O)c1	CC(=O)Nc1cccc(C(=O)CC([NH-])=O)c1	336
[NH]C(=O)c1ccc(Cl)nn1	[NH-]C(=O)c1ccc(Cl)nn1	327
[CH2]C(=O)CCC(=O)OC(C)CCO	[CH2-]C(=O)CCC(=O)OC(C)CCO	237
CC(=O)[CH]CC(=O)OC(C)CCO	CC(=O)[CH-]CC(=O)OC(C)CCO	238
CC(=O)C[CH]C(=O)OC(C)CCO	CC(=O)C[CH-]C(=O)OC(C)CCO	209
CC(=O)CCC(=O)OC(C)CC[O]	CC(=O)CCC(=O)OC(C)CC[O-]	207
[C]#Cc1ccc(C(=O)c2nc(S(C)(=O)=O)ccc2Br)cc1	[C-]#Cc1ccc(C(=O)c2nc(S(C)(=O)=O)ccc2Br)cc1	365
C#Cc1ccc(C(=O)c2nc(S([CH2])(=O)=O)ccc2Br)cc1	C#Cc1ccc(C(=O)c2nc(S([CH2-])(=O)=O)ccc2Br)cc1	271
CCCC([O])C(O)C1CO1	CCCC([O-])C(O)C1CO1	262
CCCC(O)C([O])C1CO1	CCCC(O)C([O-])C1CO1	279
CC(C)(C)C1C[C](S(C)(=O)=O)CO1	CC(C)(C)C1C[C-](S(C)(=O)=O)CO1	204
[CH2]S(=O)(=O)C1COC(C(C)(C)C)C1	[CH2-]S(=O)(=O)C1COC(C(C)(C)C)C1	230